Computed bond lengths and angles of C1CC[C@]23CCSC[C@@H]2SCC[C@@H]3C1 (isolated molecules, atoms numbered as in the SMILES, hydrogens last):

{"bond": "C1-C2", "length_angstrom": 1.525}
{"bond": "C2-C3", "length_angstrom": 1.528}
{"bond": "C3-C4", "length_angstrom": 1.537}
{"bond": "C4-C5", "length_angstrom": 1.545}
{"bond": "C5-C6", "length_angstrom": 1.521}
{"bond": "C6-S7", "length_angstrom": 1.804}
{"bond": "S7-C8", "length_angstrom": 1.803}
{"bond": "C8-C9", "length_angstrom": 1.525}
{"bond": "C9-S10", "length_angstrom": 1.816}
{"bond": "S10-C11", "length_angstrom": 1.801}
{"bond": "C11-C12", "length_angstrom": 1.516}
{"bond": "C12-C13", "length_angstrom": 1.533}
{"bond": "C13-C14", "length_angstrom": 1.536}
{"bond": "C14-C1", "length_angstrom": 1.527}
{"bond": "C9-C4", "length_angstrom": 1.548}
{"bond": "C13-C4", "length_angstrom": 1.554}

{"angle": "C2-C1-C14", "value_degrees": 111.3}
{"angle": "C1-C2-C3", "value_degrees": 111.6}
{"angle": "C2-C3-C4", "value_degrees": 112.9}
{"angle": "C3-C4-C5", "value_degrees": 111.0}
{"angle": "C3-C4-C9", "value_degrees": 112.1}
{"angle": "C3-C4-C13", "value_degrees": 109.4}
{"angle": "C5-C4-C9", "value_degrees": 106.7}
{"angle": "C5-C4-C13", "value_degrees": 107.6}
{"angle": "C9-C4-C13", "value_degrees": 109.9}
{"angle": "C4-C5-C6", "value_degrees": 115.2}
{"angle": "C5-C6-S7", "value_degrees": 112.5}
{"angle": "C6-S7-C8", "value_degrees": 97.8}
{"angle": "S7-C8-C9", "value_degrees": 112.7}
{"angle": "C8-C9-S10", "value_degrees": 106.3}